## Conformers of Nc1cncc(OC(F)(F)F)c1/N=N/c1ccn[nH]1 (computed, gas phase, atoms numbered as in the SMILES, hydrogens last, from a machine-learned potential, ±0.4 kJ/mol)

| conformer | shape | energy above the lowest (kJ/mol) |
| --- | --- | --- |
| 1 | H20-N1-C2-C3 8°; C5-C6-O7-C8 -85°; C6-O7-C8-F9 -172°; C6-C12-N13-N14 -179°; N13-N14-C15-C16 179°; hydrogen bond N1-H···N14 1.98 Å | 0.0 |
| 2 | H20-N1-C2-C3 7°; C5-C6-O7-C8 -2°; C6-O7-C8-F9 -179°; C6-C12-N13-N14 180°; N13-N14-C15-C16 -180°; hydrogen bond N1-H···N14 1.97 Å | 3.6 |
| 3 | H20-N1-C2-C3 -163°; C5-C6-O7-C8 87°; C6-O7-C8-F9 57°; C6-C12-N13-N14 -35°; N13-N14-C15-C16 -4° | 18.2 |
| 4 | H20-N1-C2-C3 -166°; C5-C6-O7-C8 86°; C6-O7-C8-F9 40°; C6-C12-N13-N14 7°; N13-N14-C15-C16 2° | 18.6 |